# Calculated bond lengths and angles (gas phase, atoms numbered as in the SMILES, hydrogens last)

## N#Cc1ccc(OC(F)(F)F)c2ccc(/C=N/O)cc12

bond: length (Å)
- N1#C2: 1.158
- C2-C3: 1.432
- C3:C4: 1.375
- C4:C5: 1.406
- C5:C6: 1.371
- C6-O7: 1.383
- O7-C8: 1.351
- C8-F9: 1.331
- C8-F10: 1.317
- C8-F11: 1.331
- C6:C12: 1.418
- C12:C13: 1.419
- C13:C14: 1.366
- C14:C15: 1.419
- C15-C16: 1.461
- C16=N17: 1.278
- N17-O18: 1.393
- C15:C19: 1.375
- C19:C20: 1.414
- C20:C3: 1.425
- C20:C12: 1.415
- C4-H21: 1.080
- C5-H22: 1.077
- C13-H23: 1.079
- C14-H24: 1.080
- C16-H25: 1.087
- O18-H26: 0.960
- C19-H27: 1.083

angle: value (degrees)
- N1-C2-C3: 178.7
- C2-C3-C4: 120.0
- C2-C3-C20: 119.5
- C4-C3-C20: 120.5
- C3-C4-C5: 121.0
- C4-C5-C6: 119.1
- C5-C6-O7: 124.7
- C5-C6-C12: 122.1
- O7-C6-C12: 113.3
- C6-O7-C8: 120.8
- O7-C8-F9: 112.5
- O7-C8-F10: 107.1
- O7-C8-F11: 112.5
- F9-C8-F10: 108.6

## N#Cc1ccc(OC(F)(F)F)c2ccc(/C=N\O)cc12

bond: length (Å)
- N1#C2: 1.159
- C2-C3: 1.432
- C3:C4: 1.374
- C4:C5: 1.408
- C5:C6: 1.369
- C6-O7: 1.384
- O7-C8: 1.351
- C8-F9: 1.331
- C8-F10: 1.317
- C8-F11: 1.331
- C6:C12: 1.420
- C12:C13: 1.415
- C13:C14: 1.367
- C14:C15: 1.421
- C15-C16: 1.466
- C16=N17: 1.282
- N17-O18: 1.390
- C15:C19: 1.382
- C19:C20: 1.413
- C20:C3: 1.427
- C20:C12: 1.415
- C4-H21: 1.080
- C5-H22: 1.077
- C13-H23: 1.079
- C14-H24: 1.082
- C16-H25: 1.083
- O18-H26: 0.960
- C19-H27: 1.077

angle: value (degrees)
- N1-C2-C3: 179.3
- C2-C3-C4: 119.7
- C2-C3-C20: 119.7
- C4-C3-C20: 120.6
- C3-C4-C5: 121.0
- C4-C5-C6: 119.0
- C5-C6-O7: 124.8
- C5-C6-C12: 122.0
- O7-C6-C12: 113.2
- C6-O7-C8: 120.7
- O7-C8-F9: 112.5
- O7-C8-F10: 107.1
- O7-C8-F11: 112.5
- F9-C8-F10: 108.5